## Calculated conformers (gas phase, atoms numbered as in the SMILES, hydrogens last, machine-learned potential, ±0.4 kJ/mol)

### c1nnc2ccc(O[C@H]3CSC[C@@H]4CCNC[C@@H]43)cc2n1

conformer,shape,energy above the lowest (kJ/mol)
1,C6-C7-O8-C9 -178°; C7-O8-C9-C10 80°; O8 on C9 equatorial; C14 on C13 axial; C17 on C18 equatorial; C12 on C13 equatorial; C9 on C18 axial,0.00
2,C6-C7-O8-C9 6°; C7-O8-C9-C10 78°; O8 on C9 equatorial; C14 on C13 axial; C17 on C18 equatorial; C12 on C13 equatorial; C9 on C18 axial,7.85
3,C6-C7-O8-C9 2°; C7-O8-C9-C10 79°; O8 on C9 equatorial; C14 on C13 axial; C17 on C18 equatorial; C12 on C13 equatorial; C9 on C18 axial,15.75
4,C6-C7-O8-C9 -173°; C7-O8-C9-C10 72°; O8 on C9 axial; C14 on C13 equatorial; C17 on C18 axial; C12 on C13 axial; C9 on C18 equatorial,17.68
5,C6-C7-O8-C9 179°; C7-O8-C9-C10 158°; O8 on C9 axial; C14 on C13 equatorial; C17 on C18 axial; C12 on C13 axial; C9 on C18 equatorial,17.79

### c1nnc2nc(CNc3ccoc3)ncc2n1

conformer,shape,energy above the lowest (kJ/mol)
1,N5-C6-C7-N8 -128°; C6-C7-N8-C9 62°; C7-N8-C9-C10 -171°,0.00
2,N5-C6-C7-N8 -16°; C6-C7-N8-C9 166°; C7-N8-C9-C10 -170°,0.41
3,N5-C6-C7-N8 152°; C6-C7-N8-C9 173°; C7-N8-C9-C10 -170°,4.79
4,N5-C6-C7-N8 -124°; C6-C7-N8-C9 56°; C7-N8-C9-C10 45°,5.39

### c1nnc2nnc3c(c2n1)CCNCC3

conformer,shape,energy above the lowest (kJ/mol)
1,differs in other angles,0.00
2,differs in other angles,14.12
3,differs in other angles,14.36